**Bond dissociation enthalpies, calculated (isolated molecules, 298.15 K, ±2 kJ/mol)**

**CNc1cccc(C(=O)c2nnn[nH]2)c1**

bond: radicals formed | bond dissociation enthalpy (kJ/mol)
C-N: [CH3] + [NH]c1cccc(C(=O)c2nnn[nH]2)c1 | 310.8
C-N: C[NH] + O=C(c1c[c]ccc1)c1nnn[nH]1 | 427.0
C-C: CNc1c[c]ccc1 + O=[C]c1nnn[nH]1 | 443.4
C-C: CNc1cccc([C]=O)c1 + [c]1nnn[nH]1 | 448.7
C-H: [CH2]Nc1cccc(C(=O)c2nnn[nH]2)c1 + [H] | 383.4
N-H: C[N]c1cccc(C(=O)c2nnn[nH]2)c1 + [H] | 376.4
C-H: CNc1[c]ccc(C(=O)c2nnn[nH]2)c1 + [H] | 473.0
C-H: CNc1c[c]cc(C(=O)c2nnn[nH]2)c1 + [H] | 471.7
C-H: CNc1cc[c]c(C(=O)c2nnn[nH]2)c1 + [H] | 483.5
N-H: CNc1cccc(C(=O)C2=NN=N[N]2)c1 + [H] | 484.2
C-H: CNc1[c]c(C(=O)c2nnn[nH]2)ccc1 + [H] | 472.7

**C#Cc1ccc2cccc(C)c2c1**

C-C: [C]#C + Cc1cccc2cc[c]cc12 | 585.7
C-C: C#Cc1ccc2ccc[c]c2c1 + [CH3] | 434.8
C-H: [C]#Cc1ccc2cccc(C)c2c1 + [H] | 542.5
C-H: C#Cc1[c]cc2cccc(C)c2c1 + [H] | 477.3
C-H: C#Cc1c[c]c2cccc(C)c2c1 + [H] | 473.3
C-H: C#Cc1ccc2[c]ccc(C)c2c1 + [H] | 474.4
C-H: C#Cc1ccc2c[c]cc(C)c2c1 + [H] | 471.6
C-H: C#Cc1ccc2cc[c]c(C)c2c1 + [H] | 471.6
C-H: C#Cc1ccc2cccc([CH2])c2c1 + [H] | 371.3
C-H: C#Cc1[c]c2c(C)cccc2cc1 + [H] | 474.7

**CC1CCN(c2ccccc2)C(=O)C1**

C-C: [CH3] + O=C1C[CH]CCN1c1ccccc1 | 369.6
C-N: CC1CC[N]C(=O)C1 + [c]1ccccc1 | 436.3
C-H: [CH2]C1CCN(c2ccccc2)C(=O)C1 + [H] | 427.1
C-H: C[C]1CCN(c2ccccc2)C(=O)C1 + [H] | 404.8
C-H: CC1[CH]CN(c2ccccc2)C(=O)C1 + [H] | 415.9
C-H: CC1C[CH]N(c2ccccc2)C(=O)C1 + [H] | 379.9
C-H: CC1CCN(c2[c]cccc2)C(=O)C1 + [H] | 467.9
C-H: CC1CCN(c2c[c]ccc2)C(=O)C1 + [H] | 470.9
C-H: CC1CCN(c2cc[c]cc2)C(=O)C1 + [H] | 473.5
C-H: CC1[CH]C(=O)N(c2ccccc2)CC1 + [H] | 389.9